Computed tautomers (isolated molecules, 298.15 K, ±0.5 kcal/mol)

tautomer A: tautomer B | ΔH (A to B) (kcal/mol) | ΔG (A to B) (kcal/mol) | B at equilibrium (%)
- CC(=O)NC1COC(C(N)=O)C1: C=C(O)NC1COC(=C(N)O)C1 | 51.1 | 51.5 | <1
- CC(=O)NC1COC(C(N)=O)C1: CC(O)=NC1COC(C(=N)O)C1 | 27.0 | 27.1 | <1
- CC(=O)NC1COC(C(N)=O)C1: CC(O)=NC1COC(=C(N)O)C1 | 40.0 | 39.0 | <1
- CC(=O)NC1COC(C(N)=O)C1: CC(O)=NC1COC(C(N)=O)C1 | 14.8 | 14.5 | <1
- O=CCCC(=O)C1CO1: OC=CC=C(O)C1CO1 | 14.2 | 14.4 | <1
- O=CCCC(=O)C1CO1: O=C(CC=CO)C1CO1 | 8.7 | 9.7 | <1
- O=CCCC(=O)C1CO1: OC=CCC(O)=C1CO1 | 32.5 | 32.4 | <1
- O=CCCC(=O)C1CO1: O=CCC=C(O)C1CO1 | 10.2 | 9.9 | <1
- CS(=O)COC=C[N+](=O)[O-]: CS(=O)COC=C=[N+]([O-])O | 34.9 | 35.4 | <1
- CP(C)CC(=O)C(=O)CC1CC1: CP(C)CC(O)C(=O)CC1=CC1 | 37.0 | 36.0 | <1
- CP(C)CC(=O)C(=O)CC1CC1: CP(C)C=C(O)C(O)=CC1CC1 | 13.1 | 12.8 | <1
- CP(C)CC(=O)C(=O)CC1CC1: CP(C)C=C(O)C(=O)CC1CC1 | 3.9 | 3.5 | <1
- CP(C)CC(=O)C(=O)CC1CC1: CP(C)C=C(O)C(O)C=C1CC1 | 30.2 | 29.6 | <1